Reaction enthalpies from bond strengths, calculated (isolated molecules, 298.15 K, bond dissociation enthalpies in kcal/mol, ±0.6 kcal/mol):

CS(=O)(=O)c1cccc(C(=O)CC(N)=O)c1 + F → NC(=O)CC(=O)F + CS(=O)(=O)c1ccccc1: ΔH 1.3 kcal/mol
  broken: C-C in CS(=O)(=O)c1cccc(C(=O)CC(N)=O)c1 99.5, F-H in F 136.3
  formed: C-F in NC(=O)CC(=O)F 121.3, C-H in CS(=O)(=O)c1ccccc1 113.2

CS(=O)(=O)c1cccc(C(=O)CCO)c1 + S → CS(=O)(=O)c1cccc(S)c1 + O=CCCO: ΔH 12.1 kcal/mol
  broken: C-C in CS(=O)(=O)c1cccc(C(=O)CCO)c1 99.1, S-H in S 90.9
  formed: C-S in CS(=O)(=O)c1cccc(S)c1 87.9, C-H in O=CCCO 90.0

CS(=O)(=O)c1cccc(C(=O)CO)c1 + F → CS(=O)(=O)c1cccc(C(=O)CF)c1 + O: ΔH 5.0 kcal/mol
  broken: C-O in CS(=O)(=O)c1cccc(C(=O)CO)c1 89.6, F-H in F 136.3
  formed: C-F in CS(=O)(=O)c1cccc(C(=O)CF)c1 102.3, O-H in O 118.6

CSCC(=O)c1cccc(C(C)C)c1 + Cl → CC(C)c1cccc(C(=O)CCl)c1 + CS: ΔH 8.8 kcal/mol
  broken: C-S in CSCC(=O)c1cccc(C(C)C)c1 67.6, Cl-H in Cl 103.0
  formed: C-Cl in CC(C)c1cccc(C(=O)CCl)c1 75.7, S-H in CS 86.1

CSCC(=O)c1cccc(C=O)c1 + C → CSC + CC(=O)c1cccc(C=O)c1: ΔH 2.6 kcal/mol
  broken: S-C in CSCC(=O)c1cccc(C=O)c1 67.3, C-H in C 104.7
  formed: S-C in CSC 72.8, C-H in CC(=O)c1cccc(C=O)c1 96.6